Distorted molecules: calculated positions (Å), relaxed positions (Å), forces (eV/Å, ±0.009) and work on the way back, half of force times distance (eV); atoms in the order of the SMILES, hydrogens last

C=C[C@@H]([SiH3])OC/C=C/c1ccccc1

{"atoms": ["C", "C", "C", "Si", "O", "C", "C", "C", "C", "C", "C", "C", "C", "C", "H", "H", "H", "H", "H", "H", "H", "H", "H", "H", "H", "H", "H", "H", "H", "H"],
 "positions": [[2.496, -0.003, -2.639], [2.636, -1.327, -2.577], [2.309, -2.157, -1.373], [3.885, -2.672, -0.457], [1.525, -1.468, -0.409], [0.147, -1.408, -0.764], [-0.565, -0.614, 0.274], [-1.288, 0.473, -0.015], [-2.136, 1.426, 0.875], [-2.898, 2.287, 0.437], [-3.625, 3.103, 1.295], [-3.494, 2.959, 2.67], [-2.631, 1.992, 3.179], [-1.908, 1.176, 2.322], [2.773, 0.545, -3.528], [2.102, 0.552, -1.799], [3.041, -1.871, -3.424], [1.788, -3.069, -1.697], [3.544, -3.604, 0.634], [4.795, -3.345, -1.407], [4.533, -1.465, 0.084], [-0.246, -2.43, -0.811], [0.025, -0.949, -1.749], [-0.469, -0.969, 1.294], [-1.354, 0.781, -1.053], [-3.001, 2.402, -0.634], [-4.291, 3.852, 0.888], [-4.052, 3.596, 3.341], [-2.516, 1.881, 4.249], [-1.23, 0.442, 2.735]],
 "relaxed_positions": [[2.496, -0.003, -2.639], [2.636, -1.327, -2.577], [2.309, -2.157, -1.373], [3.885, -2.672, -0.457], [1.525, -1.468, -0.409], [0.147, -1.408, -0.764], [-0.565, -0.614, 0.274], [-1.288, 0.473, -0.015], [-2.033, 1.308, 0.934], [-2.898, 2.287, 0.437], [-3.625, 3.103, 1.295], [-3.494, 2.959, 2.67], [-2.631, 1.992, 3.179], [-1.908, 1.176, 2.322], [2.773, 0.545, -3.528], [2.102, 0.552, -1.799], [3.041, -1.871, -3.424], [1.788, -3.069, -1.697], [3.544, -3.604, 0.634], [4.795, -3.345, -1.407], [4.533, -1.465, 0.084], [-0.246, -2.43, -0.811], [0.025, -0.949, -1.749], [-0.469, -0.969, 1.294], [-1.354, 0.781, -1.053], [-3.001, 2.402, -0.634], [-4.291, 3.852, 0.888], [-4.052, 3.596, 3.341], [-2.516, 1.881, 4.249], [-1.23, 0.442, 2.735]],
 "forces": [[0.013, 0.019, -0.016], [0.003, -0.025, -0.021], [0.0, 0.028, 0.019], [0.017, -0.007, -0.001], [0.002, -0.008, 0.005], [0.003, 0.059, -0.045], [-0.273, 0.299, 0.391], [-1.31, 1.505, -0.066], [8.953, -10.193, 5.141], [-5.523, 6.229, -3.894], [-0.664, 0.766, 1.062], [-0.407, 0.453, -0.815], [0.763, -0.828, 0.093], [-1.509, 1.697, -1.206], [-0.004, -0.014, 0.013], [-0.008, 0.006, 0.009], [-0.002, 0.009, 0.006], [-0.01, -0.011, -0.002], [-0.002, -0.001, -0.002], [-0.003, 0.008, 0.002], [-0.005, -0.004, -0.004], [-0.013, -0.004, 0.02], [0.002, 0.002, -0.004], [0.007, -0.017, -0.021], [0.151, -0.137, -0.216], [-0.13, 0.152, -0.088], [-0.002, 0.002, 0.052], [-0.012, 0.001, -0.031], [-0.027, 0.021, 0.045], [-0.006, -0.004, -0.427]],
 "work": [[0.0], [0.0], [0.0], [0.0], [0.0], [0.0], [0.0], [0.0], [1.214], [0.0], [0.0], [0.0], [0.0], [0.0], [0.0], [0.0], [0.0], [0.0], [0.0], [0.0], [0.0], [0.0], [0.0], [0.0], [0.0], [0.0], [0.0], [0.0], [0.0], [0.0]]}

Sum of the work: 1.214 eV. Energy above the relaxed shape: 1.093 eV

CO/C(CS)=N/CCl

{"atoms": ["C", "O", "C", "C", "S", "N", "C", "Cl", "H", "H", "H", "H", "H", "H", "H", "H"],
 "positions": [[0.054, -2.312, -0.742], [0.489, -1.425, 0.291], [0.238, -0.126, 0.085], [0.697, 0.686, 1.26], [-0.624, 0.858, 2.497], [-0.333, 0.263, -0.983], [-0.621, 1.659, -1.112], [0.839, 2.615, -1.578], [0.349, -3.405, -0.365], [-1.02, -2.226, -0.885], [0.555, -2.074, -1.677], [0.957, 1.695, 0.955], [1.568, 0.217, 1.709], [-0.794, -0.453, 2.699], [-1.002, 2.116, -0.2], [-1.325, 1.809, -1.921]],
 "relaxed_positions": [[0.054, -2.312, -0.742], [0.489, -1.425, 0.291], [0.238, -0.126, 0.085], [0.697, 0.686, 1.26], [-0.624, 0.858, 2.497], [-0.333, 0.263, -0.983], [-0.621, 1.659, -1.112], [0.839, 2.615, -1.578], [0.323, -3.305, -0.399], [-1.02, -2.226, -0.885], [0.555, -2.074, -1.677], [0.957, 1.695, 0.955], [1.568, 0.217, 1.709], [-0.794, -0.453, 2.699], [-1.002, 2.116, -0.2], [-1.325, 1.809, -1.921]],
 "forces": [[0.624, -2.245, 0.834], [0.01, -0.108, -0.006], [-0.004, 0.015, 0.014], [0.018, -0.037, 0.011], [-0.014, -0.006, 0.0], [0.003, 0.0, -0.025], [-0.008, 0.019, -0.014], [-0.004, -0.006, 0.001], [-0.677, 2.511, -0.875], [0.01, -0.081, 0.041], [0.037, -0.08, 0.024], [0.005, 0.012, -0.007], [-0.014, 0.009, -0.008], [0.009, 0.006, 0.001], [0.001, -0.004, 0.009], [0.005, -0.006, 0.002]],
 "work": [[0.0], [0.0], [0.0], [0.0], [0.0], [0.0], [0.0], [0.0], [0.149], [0.0], [0.0], [0.0], [0.0], [0.0], [0.0], [0.0]]}

Sum of the work: 0.149 eV. Energy above the relaxed shape: 0.166 eV